**Calculated tautomeric equilibria (isolated molecules, 298.15 K, machine-learned potential, ±0.4 kcal/mol)**

tautomer A: tautomer B | ΔH (A to B) (kcal/mol) | ΔG (A to B) (kcal/mol) | B at equilibrium (%)
CN=C(S)CC1CO1: CNC(S)=CC1CO1 | 7.4 | 7.5 | <1
CN=C(S)CC1CO1: CNC(=S)CC1CO1 | -9.5 | -9.1 | >99